Calculated positions (Å) and forces (eV/Å, ±0.009), one bond to hydrogen stretched or pressed. Atoms in the order of the SMILES, hydrogens last

molecule                   bond    relaxed length (Å)  length (Å)  force on H, away from its neighbour (eV/Å)  energy above the relaxed shape (eV)
CC(C)/C=C\C=C/C1CC1        C9–H24  1.080               1.188       -2.772                                      0.166
N=C/C=C\B(O)O              N1–H8   1.014               1.116       -3.125                                      0.177
C=CCSSCc1ccc(C(F)(F)F)cc1  C3–H21  1.088               1.415       -4.536                                      1.001

CC(C)/C=C\C=C/C1CC1

atom  x (Å)   y (Å)   z (Å)   Fx (eV/Å)  Fy (eV/Å)  Fz (eV/Å)
C1    1.575   1.010   2.254   0.016      0.000      0.010
C2    1.068   0.236   1.037   0.011      -0.015     -0.015
C3    1.445   -1.239  1.161   -0.018     -0.011     0.019
C4    1.652   0.832   -0.209  -0.023     0.018      -0.022
C5    1.005   1.506   -1.170  0.029      -0.008     0.003
C6    -0.439  1.777   -1.244  -0.002     0.016      0.005
C7    -1.425  0.869   -1.221  -0.009     0.025      0.002
C8    -1.255  -0.589  -1.149  -0.071     0.049      -0.034
C9    -2.348  -1.475  -1.691  -2.047     1.158      -0.977
C10   -2.134  -1.386  -0.212  -0.076     0.046      -0.005
H11   1.274   2.056   2.206   -0.003     0.002      0.002
H12   1.184   0.579   3.176   -0.005     0.004      0.002
H13   2.665   0.974   2.302   -0.005     0.001      0.003
H14   -0.018  0.323   0.997   -0.010     -0.002     -0.001
H15   1.025   -1.668  2.072   0.012      0.009      -0.020
H16   2.530   -1.352  1.207   0.000      0.003      0.000
H17   1.084   -1.819  0.313   0.004      0.004      0.006
H18   2.732   0.748   -0.297  0.012      -0.003     0.002
H19   1.605   1.952   -1.958  -0.011     -0.006     0.010
H20   -0.717  2.817   -1.378  -0.001     -0.015     0.004
H21   -2.450  1.224   -1.288  0.015      -0.011     0.002
H22   -0.243  -0.944  -1.270  0.016      -0.015     -0.019
H23   -2.050  -2.382  -2.195  -0.084     0.045      -0.034
H24   -3.304  -0.938  -2.148  2.230      -1.265     1.054
H25   -2.858  -0.835  0.369   0.016      -0.001     0.002
H26   -1.688  -2.229  0.294   0.001      -0.030     0.002

N=C/C=C\B(O)O

atom  x (Å)   y (Å)   z (Å)   Fx (eV/Å)  Fy (eV/Å)  Fz (eV/Å)
N1    -1.784  0.203   -0.723  -2.773     0.257      -1.107
C2    -1.342  -0.996  -0.687  -0.174     -0.096     -0.075
C3    -0.018  -1.382  -0.189  0.050      0.049      0.033
C4    0.955   -0.598  0.320   -0.005     -0.010     -0.010
B5    1.039   0.959   0.558   0.013      -0.035     0.000
O6    2.221   1.373   1.107   0.008      -0.001     0.003
O7    0.081   1.861   0.274   -0.051     -0.015     -0.027
H8    -2.817  0.245   -1.142  2.895      -0.196     1.162
H9    -1.957  -1.826  -1.039  0.027      -0.014     0.004
H10   0.165   -2.450  -0.251  -0.013     0.012      -0.006
H11   1.848   -1.136  0.621   0.002      -0.002     0.002
H12   2.223   2.324   1.229   0.004      0.012      0.006
H13   -0.709  1.427   -0.117  0.018      0.038      0.016

C=CCSSCc1ccc(C(F)(F)F)cc1

atom  x (Å)   y (Å)   z (Å)   Fx (eV/Å)  Fy (eV/Å)  Fz (eV/Å)
C1    0.845   1.924   2.278   0.028      0.059      0.033
C2    -0.474  1.866   2.454   0.206      -0.234     -0.225
C3    -1.342  0.882   1.756   1.921      -2.394     -2.118
S4    -2.578  1.679   0.664   0.163      -0.160     0.018
S5    -1.474  2.737   -0.664  0.010      0.029      -0.013
C6    -1.212  1.545   -2.025  0.011      0.022      0.009
C7    -0.449  0.338   -1.585  0.019      -0.010     -0.021
C8    -1.107  -0.870  -1.368  -0.002     0.009      -0.059
C9    -0.419  -1.973  -0.873  -0.022     -0.042     -0.017
C10   0.938   -1.870  -0.601  0.034      0.009      0.000
C11   1.682   -3.032  -0.017  0.007      -0.002     0.037
F12   1.096   -4.199  -0.297  -0.008     -0.008     -0.010
F13   2.940   -3.097  -0.468  0.002      0.001      -0.010
F14   1.758   -2.947  1.321   -0.004     0.007      -0.012
C15   1.614   -0.671  -0.828  0.008      -0.006     -0.014
C16   0.920   0.423   -1.316  -0.017     0.013      -0.032
H17   1.347   1.232   1.615   -0.021     -0.007     -0.002
H18   1.450   2.656   2.794   -0.004     0.007      0.013
H19   -0.971  2.573   3.109   -0.050     -0.025     -0.010
H20   -1.974  0.334   2.459   0.127      -0.180     -0.128
H21   -0.582  -0.050  1.010   -2.373     2.925      2.533
H22   -2.179  1.275   -2.441  -0.012     -0.005     -0.005
H23   -0.658  2.122   -2.769  -0.006     -0.009     0.011
H24   -2.166  -0.944  -1.573  -0.008     -0.001     0.004
H25   -0.935  -2.906  -0.703  0.005      0.012      0.001
H26   2.673   -0.602  -0.627  -0.010     -0.003     0.003
H27   1.436   1.361   -1.476  -0.004     -0.010     0.010